## Bond lengths and angles (calculated, gas phase, atoms numbered as in the SMILES, hydrogens last)

### CC(=O)N[C@H]1C[C@H]2CCCC[C@@H]2[C@@H](NC(=O)n2cncn2)C1

bond: length (Å)
C1-C2: 1.509
C2=O3: 1.219
C2-N4: 1.359
N4-C5: 1.451
C5-C6: 1.519
C6-C7: 1.524
C7-C8: 1.526
C8-C9: 1.524
C9-C10: 1.524
C10-C11: 1.524
C11-C12: 1.526
C12-C13: 1.531
C13-N14: 1.453
N14-C15: 1.338
C15=O16: 1.209
C15-N17: 1.430
N17:C18: 1.350
C18:N19: 1.314
N19:C20: 1.364
C20:N21: 1.317
C13-C22: 1.523
C22-C5: 1.525
C12-C7: 1.533
N21:N17: 1.358

angle: value (degrees)
C1-C2-O3: 122.1
C1-C2-N4: 116.0
O3-C2-N4: 121.9
C2-N4-C5: 121.6
N4-C5-C6: 110.2
N4-C5-C22: 111.4
C6-C5-C22: 110.8
C5-C6-C7: 111.4
C6-C7-C8: 111.3
C6-C7-C12: 111.6
C8-C7-C12: 110.5
C7-C8-C9: 111.8
C8-C9-C10: 110.8
C9-C10-C11: 111.1

### COC(=O)[C@H]1CCC[C@H](C(C)(C)C)O1

bond: length (Å)
C1-O2: 1.432
O2-C3: 1.337
C3=O4: 1.205
C3-C5: 1.530
C5-C6: 1.522
C6-C7: 1.523
C7-C8: 1.526
C8-C9: 1.522
C9-C10: 1.534
C10-C11: 1.528
C10-C12: 1.527
C10-C13: 1.529
C9-O14: 1.430
O14-C5: 1.408

angle: value (degrees)
C1-O2-C3: 114.2
O2-C3-O4: 123.7
O2-C3-C5: 112.4
O4-C3-C5: 123.9
C3-C5-C6: 111.3
C3-C5-O14: 112.9
C6-C5-O14: 112.2
C5-C6-C7: 110.3
C6-C7-C8: 110.1
C7-C8-C9: 109.8
C8-C9-C10: 116.3
C8-C9-O14: 109.9
C10-C9-O14: 107.0
C9-C10-C11: 109.3

### COC(=O)[C@H]1CCC[C@@H](C(C)(C)C)O1

bond: length (Å)
C1-O2: 1.431
O2-C3: 1.346
C3=O4: 1.199
C3-C5: 1.514
C5-C6: 1.526
C6-C7: 1.523
C7-C8: 1.526
C8-C9: 1.523
C9-C10: 1.534
C10-C11: 1.529
C10-C12: 1.528
C10-C13: 1.528
C9-O14: 1.426
O14-C5: 1.403

angle: value (degrees)
C1-O2-C3: 114.2
O2-C3-O4: 124.0
O2-C3-C5: 109.7
O4-C3-C5: 126.2
C3-C5-C6: 111.3
C3-C5-O14: 107.4
C6-C5-O14: 111.5
C5-C6-C7: 109.0
C6-C7-C8: 110.4
C7-C8-C9: 110.1
C8-C9-C10: 116.1
C8-C9-O14: 109.8
C10-C9-O14: 107.0
C9-C10-C11: 108.4

### O=C1N[C@H](S)[C@@H]1F

bond: length (Å)
O1=C2: 1.197
C2-N3: 1.371
N3-C4: 1.457
C4-S5: 1.795
C4-C6: 1.557
C6-F7: 1.361
C6-C2: 1.546

angle: value (degrees)
O1-C2-N3: 133.7
O1-C2-C6: 136.0
N3-C2-C6: 90.3
C2-N3-C4: 96.7
N3-C4-S5: 117.8
N3-C4-C6: 86.8
S5-C4-C6: 117.7
C4-C6-F7: 115.8
C4-C6-C2: 85.8
F7-C6-C2: 114.9

### CNC(=O)OCc1ccccc1

bond: length (Å)
C1-N2: 1.445
N2-C3: 1.352
C3=O4: 1.211
C3-O5: 1.353
O5-C6: 1.440
C6-C7: 1.500
C7:C8: 1.395
C8:C9: 1.390
C9:C10: 1.391
C10:C11: 1.391
C11:C12: 1.390
C12:C7: 1.394

angle: value (degrees)
C1-N2-C3: 120.3
N2-C3-O4: 125.0
N2-C3-O5: 110.2
O4-C3-O5: 124.8
C3-O5-C6: 115.0
O5-C6-C7: 111.5
C6-C7-C8: 120.7
C6-C7-C12: 120.0
C8-C7-C12: 119.3
C7-C8-C9: 120.2
C8-C9-C10: 120.2
C9-C10-C11: 119.9
C10-C11-C12: 119.9
C11-C12-C7: 120.6

### CC(=O)[C@H]1CC[C@H]2CCC[C@H]21

bond: length (Å)
C1-C2: 1.508
C2=O3: 1.213
C2-C4: 1.511
C4-C5: 1.523
C5-C6: 1.527
C6-C7: 1.535
C7-C8: 1.537
C8-C9: 1.525
C9-C10: 1.526
C10-C11: 1.539
C11-C4: 1.551
C11-C7: 1.564

angle: value (degrees)
C1-C2-O3: 121.6
C1-C2-C4: 116.3
O3-C2-C4: 122.2
C2-C4-C5: 115.4
C2-C4-C11: 112.5
C5-C4-C11: 103.8
C4-C5-C6: 102.6
C5-C6-C7: 104.1
C6-C7-C8: 114.1
C6-C7-C11: 105.9
C8-C7-C11: 105.2
C7-C8-C9: 104.4
C8-C9-C10: 102.0
C9-C10-C11: 104.0